Isomers (computed, isolated molecules, 298.15 K, from a machine-learned potential, ±2 kJ/mol)

**C7H7BrFNO**

isomer: ΔH relative to the lowest isomer listed (kJ/mol)
Oc1ccc(Br)cc1NCF: 0.0
COc1ccc(Br)c(CF)n1: 42.3

**C12H11N3O**

O=C(Nc1ccccc1)Nc1ccccn1: 0.0
NC(=O)c1ccccc1Nc1ccccn1: 11.2
Cc1cccc(C(=O)Nc2ccncn2)c1: 26.5
NC(=O)c1cnc(Cc2ccccc2)nc1: 40.8
CC(=O)Nc1cnc(-c2ccccc2)cn1: 42.2
Nc1ccc(NC(=O)c2cccnc2)cc1: 54.9
CC(=O)Nc1cccnc1-c1ccncc1: 61.8
C=Cc1ccc(C(=O)Nc2ccn[nH]2)cc1: 141.3
C#CCNC(=O)[C@H](N)c1ccc(C#N)cc1: 249.3
C#C[C@H](N)C(=O)NCc1ccc(C#N)cc1: 252.0
COc1cnnc(/N=C/c2ccccc2)c1: 262.6
CN(C)c1cc(-c2ccc(C#N)cc2)on1: 264.5